Bond strengths, calculated (gas phase, 298.15 K, ±0.5 kcal/mol):

CSc1ncc(S(C)(=O)=O)cn1

| bond | radicals formed | bond dissociation enthalpy (kcal/mol) |
| --- | --- | --- |
| C-H | CSc1n[c]c(S(C)(=O)=O)cn1 + [H] (hydrogen atom) | 107.6 |
| C-H | [CH2]S(=O)(=O)c1cnc(SC)nc1 + [H] (hydrogen atom) | 104.2 |
| C-H | [CH2]Sc1ncc(S(C)(=O)=O)cn1 + [H] (hydrogen atom) | 95.4 |
| C-S | C[S] + CS(=O)(=O)c1cn[c]nc1 | 88.2 |
| C-S | CSc1nc[c]cn1 + C[S](=O)=O | 83.2 |
| C-S | [CH3] (methyl radical) + CS(=O)(=O)c1cnc([S])nc1 | 78.0 |
| C-S | CSc1ncc([S](=O)=O)cn1 + [CH3] (methyl radical) | 72.5 |

CSc1ncc([N+](=O)[O-])cn1

| bond | radicals formed | bond dissociation enthalpy (kcal/mol) |
| --- | --- | --- |
| C-H | CSc1n[c]c([N+](=O)[O-])cn1 + [H] (hydrogen atom) | 108.8 |
| C-H | [CH2]Sc1ncc([N+](=O)[O-])cn1 + [H] (hydrogen atom) | 95.5 |
| C-S | C[S] + O=[N+]([O-])c1cn[c]nc1 | 88.9 |
| C-S | [CH3] (methyl radical) + O=[N+]([O-])c1cnc([S])nc1 | 78.1 |
| C-N | CSc1nc[c]cn1 + O=[N+][O-] | 72.5 |

Cc1cnc(Br)nc1

| bond | radicals formed | bond dissociation enthalpy (kcal/mol) |
| --- | --- | --- |
| C-H | Cc1[c]nc(Br)nc1 + [H] (hydrogen atom) | 106.9 |
| C-C | [CH3] (methyl radical) + Brc1nc[c]cn1 | 106.3 |
| C-H | [CH2]c1cnc(Br)nc1 + [H] (hydrogen atom) | 90.5 |
| C-Br | Cc1cn[c]nc1 + [Br] (bromine atom) | 78.0 |

Cc1cnc(C#N)nc1

| bond | radicals formed | bond dissociation enthalpy (kcal/mol) |
| --- | --- | --- |
| C-C | Cc1cn[c]nc1 + [C]#N | 125.7 |
| C-H | Cc1[c]nc(C#N)nc1 + [H] (hydrogen atom) | 107.3 |
| C-C | [CH3] (methyl radical) + N#Cc1nc[c]cn1 | 106.7 |
| C-H | [CH2]c1cnc(C#N)nc1 + [H] (hydrogen atom) | 90.0 |

Cc1cnc(C(C)(C)C)nc1

| bond | radicals formed | bond dissociation enthalpy (kcal/mol) |
| --- | --- | --- |
| C-C | [CH3] (methyl radical) + CC(C)(C)c1nc[c]cn1 | 105.1 |
| C-H | Cc1[c]nc(C(C)(C)C)nc1 + [H] (hydrogen atom) | 104.7 |
| C-H | [CH2]C(C)(C)c1ncc(C)cn1 + [H] (hydrogen atom) | 102.2 |
| C-C | Cc1cn[c]nc1 + C[C](C)C (tert-butyl radical) | 98.5 |
| C-H | [CH2]c1cnc(C(C)(C)C)nc1 + [H] (hydrogen atom) | 90.2 |
| C-C | C[C](C)c1ncc(C)cn1 + [CH3] (methyl radical) | 75.4 |

Cc1cnc(C(C)C)nc1

| bond | radicals formed | bond dissociation enthalpy (kcal/mol) |
| --- | --- | --- |
| C-H | Cc1[c]nc(C(C)C)nc1 + [H] (hydrogen atom) | 105.3 |
| C-C | [CH3] (methyl radical) + CC(C)c1nc[c]cn1 | 105.3 |
| C-H | [CH2]C(C)c1ncc(C)cn1 + [H] (hydrogen atom) | 102.3 |
| C-C | Cc1cn[c]nc1 + C[CH]C (isopropyl radical) | 100.5 |
| C-H | [CH2]c1cnc(C(C)C)nc1 + [H] (hydrogen atom) | 90.3 |
| C-H | C[C](C)c1ncc(C)cn1 + [H] (hydrogen atom) | 85.9 |
| C-C | C[CH]c1ncc(C)cn1 + [CH3] (methyl radical) | 77.8 |

Cc1cnc(C(N)=O)nc1

| bond | radicals formed | bond dissociation enthalpy (kcal/mol) |
| --- | --- | --- |
| N-H | Cc1cnc(C([NH])=O)nc1 + [H] (hydrogen atom) | 115.3 |
| C-C | [CH3] (methyl radical) + NC(=O)c1nc[c]cn1 | 106.1 |
| C-H | Cc1[c]nc(C(N)=O)nc1 + [H] (hydrogen atom) | 106.0 |
| C-N | Cc1cnc([C]=O)nc1 + [NH2] (amino radical) | 102.1 |
| C-C | Cc1cn[c]nc1 + N[C]=O | 96.7 |
| C-H | [CH2]c1cnc(C(N)=O)nc1 + [H] (hydrogen atom) | 90.0 |

Cc1cnc(C=O)nc1

| bond | radicals formed | bond dissociation enthalpy (kcal/mol) |
| --- | --- | --- |
| C-H | Cc1[c]nc(C=O)nc1 + [H] (hydrogen atom) | 106.2 |
| C-C | [CH3] (methyl radical) + O=Cc1nc[c]cn1 | 106.1 |
| C-C | Cc1cn[c]nc1 + [CH]=O (formyl radical) | 91.9 |
| C-H | Cc1cnc([C]=O)nc1 + [H] (hydrogen atom) | 91.7 |
| C-H | [CH2]c1cnc(C=O)nc1 + [H] (hydrogen atom) | 89.6 |